## Reaction enthalpies from bond strengths, computed (gas phase, 298.15 K, bond dissociation enthalpies in kcal/mol, from a machine-learned potential, ±0.5 kcal/mol)

NC(S)C(=O)NCS + C → CNC(=O)C(N)S + CS
Broken: N-C in NC(S)C(=O)NCS 93.3, C-H in C 104.7
Formed: N-C in CNC(=O)C(N)S 97.8, C-H in CS 94.8
ΔH = 198.0 - 192.6 = 5.4 kcal/mol

C=C=CCCO + CCl → CO + C=C=CCCCl
Broken: O-C in C=C=CCCO 94.5, C-Cl in CCl 83.6
Formed: O-C in CO 91.8, C-Cl in C=C=CCCCl 85.1
ΔH = 178.1 - 176.9 = 1.2 kcal/mol